Reaction enthalpies from bond strengths, calculated (isolated molecules, 298.15 K, bond dissociation enthalpies in kcal/mol, machine-learned potential, ±0.6 kcal/mol):

COC(=O)CN=CC[N+](=O)[O-] + hydrogen peroxide, OO -> COC(=O)O + O=[N+]([O-])CC=NCO
Broken: C-C in COC(=O)CN=CC[N+](=O)[O-] 79.2, O-O in hydrogen peroxide, OO 50.1
Formed: C-O in COC(=O)O 111.9, C-O in O=[N+]([O-])CC=NCO 85.4
ΔH = 129.3 - 197.3 = -68.0 kcal/mol

COC(=O)CN=CCc1ccccc1 + chloromethane, CCl -> methane, C + COC(=O)CN=CCc1cccc(Cl)c1
Broken: H-C in COC(=O)CN=CCc1ccccc1 112.5, C-Cl in chloromethane, CCl 83.6
Formed: H-C in methane, C 104.7, C-Cl in COC(=O)CN=CCc1cccc(Cl)c1 97.0
ΔH = 196.1 - 201.7 = -5.6 kcal/mol

COCC=NCC(F)(F)F + water, O -> methyl hydroperoxide, COO + CC=NCC(F)(F)F
Broken: O-C in COCC=NCC(F)(F)F 73.2, O-H in water, O 118.6
Formed: O-O in methyl hydroperoxide, COO 44.1, C-H in CC=NCC(F)(F)F 91.6
ΔH = 191.8 - 135.7 = 56.1 kcal/mol